## Conformers (computed, gas phase, atoms numbered as in the SMILES, hydrogens last, machine-learned potential, ±0.4 kJ/mol)

### O=C(N[C@@H]1CC[C@@H](CO[C@H]2CSC[C@H](Br)C2)SC1)c1ccccc1

conformer,shape,energy above the lowest (kJ/mol)
1,O1-C2-N3-C4 -5°; C2-N3-C4-C5 -162°; C6-C7-C8-O9 -63°; C7-C8-O9-C10 176°; C8-O9-C10-C11 159°; N3 on C4 equatorial; C8 on C7 equatorial; O9 on C10 axial; Br15 on C14 equatorial,0.0
2,O1-C2-N3-C4 -1°; C2-N3-C4-C5 63°; C6-C7-C8-O9 172°; C7-C8-O9-C10 57°; C8-O9-C10-C11 55°; N3 on C4 equatorial; C8 on C7 equatorial; O9 on C10 axial; Br15 on C14 equatorial,6.1
3,O1-C2-N3-C4 -2°; C2-N3-C4-C5 -161°; C6-C7-C8-O9 59°; C7-C8-O9-C10 173°; C8-O9-C10-C11 157°; N3 on C4 equatorial; C8 on C7 equatorial; O9 on C10 equatorial; Br15 on C14 axial,8.6
4,O1-C2-N3-C4 0°; C2-N3-C4-C5 -81°; C6-C7-C8-O9 176°; C7-C8-O9-C10 73°; C8-O9-C10-C11 103°; N3 on C4 equatorial; C8 on C7 equatorial; O9 on C10 equatorial; Br15 on C14 axial,8.7
5,O1-C2-N3-C4 -1°; C2-N3-C4-C5 63°; C6-C7-C8-O9 168°; C7-C8-O9-C10 68°; C8-O9-C10-C11 86°; N3 on C4 equatorial; C8 on C7 equatorial; O9 on C10 equatorial; Br15 on C14 axial,12.6

### O=C(N[C@H]1CC[C@@](Cl)(Br)CC1)c1ccccn1

conformer,shape,energy above the lowest (kJ/mol)
1,O1-C2-N3-C4 -2°; C2-N3-C4-C5 158°; O1-C2-C12-C13 0°; N3 on C4 equatorial; Cl8 on C7 equatorial; Br9 on C7 axial,0.0
2,O1-C2-N3-C4 0°; C2-N3-C4-C5 -63°; O1-C2-C12-C13 0°; N3 on C4 equatorial; Cl8 on C7 equatorial; Br9 on C7 axial,8.2
3,O1-C2-N3-C4 2°; C2-N3-C4-C5 79°; O1-C2-C12-C13 2°,29.4
4,O1-C2-N3-C4 -2°; C2-N3-C4-C5 158°; O1-C2-C12-C13 -2°,31.2
5,O1-C2-N3-C4 1°; C2-N3-C4-C5 80°; O1-C2-C12-C13 2°,31.2

### O=C(N[C@H]1CC[C@](Cl)(Br)CC1)c1ccccn1

conformer,shape,energy above the lowest (kJ/mol)
1,O1-C2-N3-C4 -3°; C2-N3-C4-C5 155°; O1-C2-C12-C13 -3°; N3 on C4 equatorial; Cl8 on C7 axial; Br9 on C7 equatorial,0.0
2,O1-C2-N3-C4 1°; C2-N3-C4-C5 160°; O1-C2-C12-C13 -2°; N3 on C4 axial; Cl8 on C7 equatorial; Br9 on C7 axial,1.6
3,O1-C2-N3-C4 0°; C2-N3-C4-C5 -62°; O1-C2-C12-C13 0°; N3 on C4 equatorial; Cl8 on C7 axial; Br9 on C7 equatorial,8.0
4,O1-C2-N3-C4 -2°; C2-N3-C4-C5 157°; O1-C2-C12-C13 -2°,29.1
5,O1-C2-N3-C4 -168°; C2-N3-C4-C5 132°; O1-C2-C12-C13 28°; N3 on C4 equatorial; Cl8 on C7 axial; Br9 on C7 equatorial,31.7

### O=C(N[C@@H]1CC[C@@H](Cl)CN1C(=O)Nc1ccnnc1)c1c[nH]nn1

conformer,shape,energy above the lowest (kJ/mol)
1,O1-C2-N3-C4 -2°; C2-N3-C4-C5 -147°; C9-N10-C11-O12 17°; N10-C11-N13-C14 -176°; C11-N13-C14-C15 19°; hydrogen bond N13-H···O1 1.86 Å,0.0
2,O1-C2-N3-C4 -2°; C2-N3-C4-C5 -148°; C9-N10-C11-O12 1°; N10-C11-N13-C14 -179°; C11-N13-C14-C15 10°; hydrogen bond N13-H···O1 1.82 Å,14.3
3,O1-C2-N3-C4 10°; C2-N3-C4-C5 -69°; C9-N10-C11-O12 -165°; N10-C11-N13-C14 -176°; C11-N13-C14-C15 -155°,32.6
4,O1-C2-N3-C4 4°; C2-N3-C4-C5 -132°; C9-N10-C11-O12 -137°; N10-C11-N13-C14 -178°; C11-N13-C14-C15 -169°,34.4
5,O1-C2-N3-C4 -14°; C2-N3-C4-C5 -86°; C9-N10-C11-O12 -19°; N10-C11-N13-C14 177°; C11-N13-C14-C15 4°,37.6

### O=C(N[C@@H]1CC[C@H](Cl)CN1C(=O)Nc1ccnnc1)c1c[nH]nn1

conformer,shape,energy above the lowest (kJ/mol)
1,O1-C2-N3-C4 -1°; C2-N3-C4-C5 -150°; C9-N10-C11-O12 18°; N10-C11-N13-C14 -176°; C11-N13-C14-C15 15°; hydrogen bond N13-H···O1 1.85 Å,0.0
2,O1-C2-N3-C4 1°; C2-N3-C4-C5 -153°; C9-N10-C11-O12 2°; N10-C11-N13-C14 -180°; C11-N13-C14-C15 8°; hydrogen bond N13-H···O1 1.83 Å,3.9
3,O1-C2-N3-C4 -1°; C2-N3-C4-C5 -150°; C9-N10-C11-O12 17°; N10-C11-N13-C14 -176°; C11-N13-C14-C15 -161°; hydrogen bond N13-H···O1 1.86 Å,5.5

### O=C(N[C@H]1CC[C@@H](F)CC1)c1nnc(Cl)s1

conformer,shape,energy above the lowest (kJ/mol)
1,O1-C2-N3-C4 -3°; C2-N3-C4-C5 155°; O1-C2-C11-N12 179°; N3 on C4 equatorial; F8 on C7 axial,0.0
2,O1-C2-N3-C4 0°; C2-N3-C4-C5 -62°; O1-C2-C11-N12 -180°; N3 on C4 equatorial; F8 on C7 axial,9.2
3,O1-C2-N3-C4 177°; C2-N3-C4-C5 155°; O1-C2-C11-N12 -175°; N3 on C4 equatorial; F8 on C7 axial,20.0
4,O1-C2-N3-C4 3°; C2-N3-C4-C5 85°; O1-C2-C11-N12 -179°,22.2